## Computed isomers (isolated molecules, 298.15 K)

### C11H12ClN (±0.6 kcal/mol)

isomer: relative enthalpy (kcal/mol)
CC(C)c1c[nH]c2cc(Cl)ccc12: 0.0
Cc1ccc([C@H](Cl)CCC#N)cc1: 6.0
Cc1ccc(C[C@H](C#N)CCl)cc1: 7.9
NC1=CCC[C@H]1c1ccc(Cl)cc1: 11.9
ClCC1=CCC[C@H]1c1ccncc1: 18.3
Nc1ccc(/C=C/C=C/CCl)cc1: 22.9
C=CCCC(=N)c1ccc(Cl)cc1: 26.9
N=C(Cc1ccc(Cl)cc1)C1CC1: 31.9
ClC/C=C/C=N/Cc1ccccc1: 32.1
N/C(=C\c1ccc(Cl)cc1)C1CC1: 32.4
N[C@H]1C[C@@H]1/C=C/c1ccc(Cl)cc1: 37.6
Clc1ccc([C@H]2N[C@@H]2C2CC2)cc1: 50.3

### C13H9N5O4S (±0.3 kcal/mol)

O=C(Oc1ncn(/C=N/[C@H]2Oc3c[nH]cc3S2)n1)c1ccco1: 0.0
O=C(Oc1ncn(/C=N\[C@H]2Oc3c[nH]cc3S2)n1)c1ccco1: 7.6

### C10H25BN4O3 (±0.3 kcal/mol)

CC(C)N(N)[C@H]1CNCNC[C@H]1B(O)OCCO: 0.0
CC(C)N(N)[C@H]1CNCNC[C@@H]1B(O)OCCO: 2.1

### C4H7F2NO (±0.4 kcal/mol)

CO/C=N/CC(F)F: 0.0
NCO/C=C/C(F)F: 4.5
C/N=C(/CO)C(F)F: 5.7
OC[N@]1C[C@H]1C(F)F: 16.3
C[C@H](CC(F)F)N=O: 33.3

### C9H8O4S (±0.6 kcal/mol)

O=C(O)C(=O)CCC(=O)c1cccs1: 0.0
CS(=O)(=O)C(=O)C(=O)c1ccccc1: 31.6

### C14H22F3NO2 (±0.3 kcal/mol)

O=C([C@H]1CCC[C@H](NO)C1)[C@H]1CCC[C@@H](C(F)(F)F)C1: 0.0
O=C([C@H]1CCC[C@@H](C(F)(F)F)C1)[C@@H]1CCC[C@H](NO)C1: 1.0
O=C([C@H]1CCC[C@H](C(F)(F)F)C1)[C@@H]1CCC[C@H](NO)C1: 1.9
O=C([C@H]1CCC[C@H](NO)C1)[C@@H]1CCC[C@H](C(F)(F)F)C1: 5.1

### C7H10O3 (±0.2 kcal/mol)

C[C@H](O)[C@@H](O)c1ccco1: 0.0
C[C@H](O)[C@H](O)c1ccco1: 0.2

### C6H6F2O (±0.19 kcal/mol)

C#CC[C@H]1O[C@@H]1C(F)F: 0.0
C#CC[C@H]1O[C@H]1C(F)F: 1.7